## Reaction energies (calculated, isolated molecules, 298.15 K, ±3 kJ/mol)

| reaction | type | heat of reaction (kJ/mol) |
| --- | --- | --- |
| CCc1nc(OC)cs1 + ClCl (chlorine) ⇌ COc1csc(CCCl)n1 + Cl (hydrogen chloride) | chlorination of a saturated carbon | -118 |
| CCc1nc(SC)cs1 + ClCl (chlorine) ⇌ CSc1csc(C(C)Cl)n1 + Cl (hydrogen chloride) | chlorination of a saturated carbon | -118 |
| CCc1nc(SC)cs1 + OO (hydrogen peroxide) ⇌ CCc1nc(S(C)=O)cs1 + O (water) | oxidation of the sulfur atom with hydrogen peroxide | -212 |
| CCc1nccs1 + O[N+](=O)[O-] (nitric acid) ⇌ CCc1ncc([N+](=O)[O-])s1 + O (water) | nitration of the aromatic ring with nitric acid | -103 |
| CCc1nccs1 + C (methane) ⇌ CC (ethane) + Cc1nccs1 | exchange of groups with methane | 11 |
| CN(C)c1csc(F)n1 + ClCl (chlorine) ⇌ CN(C)c1nc(F)sc1Cl + Cl (hydrogen chloride) | chlorination of the aromatic ring | -89 |
| CN(C)c1csc(F)n1 + O[N+](=O)[O-] (nitric acid) ⇌ CN(C)c1nc(F)sc1[N+](=O)[O-] + O (water) | nitration of the aromatic ring with nitric acid | -101 |
| CN(C)c1csc(N)n1 + O[N+](=O)[O-] (nitric acid) ⇌ CN(C)c1nc(N)sc1[N+](=O)[O-] + O (water) | nitration of the aromatic ring with nitric acid | -114 |
| CN(C)c1csc(N)n1 + ClCl (chlorine) ⇌ CN(C)c1nc(N)sc1Cl + Cl (hydrogen chloride) | chlorination of the aromatic ring | -90 |
| CN(C)c1cscn1 + O[N+](=O)[O-] (nitric acid) ⇌ CN(C)c1csc([N+](=O)[O-])n1 + O (water) | nitration of the aromatic ring with nitric acid | -103 |
| CN(C)c1cscn1 + ClCl (chlorine) ⇌ CN(CCl)c1cscn1 + Cl (hydrogen chloride) | chlorination of a saturated carbon | -140 |